## Conformers of CN(CN)[C@H]1CCCSC[C@H]1C[C@H]1C[C@H](/C=N/O)NCN1, calculated (isolated molecules, atoms numbered as in the SMILES, hydrogens last, ±0.4 kJ/mol)

{"conformer": "1", "shape": "C1-N2-C3-N4 67°; N2-C3-N4-H27 -82°; C1-N2-C5-C6 54°; C10-C11-C12-C13 -56°; C11-C12-C13-C14 -169°; C12 on C13 equatorial; C16 on C15 axial", "energy_above_the_lowest_kj_per_mol": 0.00}
{"conformer": "2", "shape": "C1-N2-C3-N4 -75°; N2-C3-N4-H27 68°; C1-N2-C5-C6 62°; C10-C11-C12-C13 179°; C11-C12-C13-C14 61°; C12 on C13 equatorial; C16 on C15 axial", "energy_above_the_lowest_kj_per_mol": 9.85}
{"conformer": "3", "shape": "C1-N2-C3-N4 61°; N2-C3-N4-H27 159°; C1-N2-C5-C6 -84°; C10-C11-C12-C13 -173°; C11-C12-C13-C14 143°; C12 on C13 equatorial; C16 on C15 axial; hydrogen bond N21-H···N2 2.12 Å", "energy_above_the_lowest_kj_per_mol": 11.61}
{"conformer": "4", "shape": "C1-N2-C3-N4 64°; N2-C3-N4-H27 84°; C1-N2-C5-C6 -24°; C10-C11-C12-C13 -57°; C11-C12-C13-C14 -168°; C12 on C13 equatorial; C16 on C15 axial", "energy_above_the_lowest_kj_per_mol": 12.49}
{"conformer": "5", "shape": "C1-N2-C3-N4 -81°; N2-C3-N4-H27 -47°; C1-N2-C5-C6 121°; C10-C11-C12-C13 -63°; C11-C12-C13-C14 -179°; C12 on C13 equatorial; C16 on C15 axial", "energy_above_the_lowest_kj_per_mol": 16.23}